Bonds broken and formed (calculated, gas phase, 298.15 K, bond dissociation enthalpies in kcal/mol, machine-learned potential, ±0.5 kcal/mol):

C#CCC(C)=N + CCl → C + C#CC(Cl)C(C)=N: ΔH -1.4 kcal/mol
  broken: H-C in C#CCC(C)=N 82.4, C-Cl in CCl 83.6
  formed: H-C in C 104.7, C-Cl in C#CC(Cl)C(C)=N 62.7

COc1nc(C#N)cs1 + OO → N#CO + COc1nc(O)cs1: ΔH -48.8 kcal/mol
  broken: C-C in COc1nc(C#N)cs1 133.6, O-O in OO 50.1
  formed: C-O in N#CO 117.6, C-O in COc1nc(O)cs1 114.9